**Conformers of CO[C@H]1C[C@H]2CNCN(C(C)=O)[C@@H]2CS1, calculated (isolated molecules, atoms numbered as in the SMILES, hydrogens last, ±0.4 kJ/mol)**

| conformer | shape | ΔE (kJ/mol) |
| --- | --- | --- |
| 1 | C1-O2-C3-C4 168°; C8-N9-C10-C11 -13°; O2 on C3 equatorial; C6 on C5 equatorial; N9 on C13 equatorial | 0.0 |
| 2 | C1-O2-C3-C4 168°; C8-N9-C10-C11 29° | 1.3 |
| 3 | C1-O2-C3-C4 166°; C8-N9-C10-C11 171°; O2 on C3 equatorial; C6 on C5 equatorial; N9 on C13 equatorial | 2.5 |
| 4 | C1-O2-C3-C4 89°; C8-N9-C10-C11 -13°; O2 on C3 equatorial; C6 on C5 equatorial; N9 on C13 equatorial | 10.7 |
| 5 | C1-O2-C3-C4 173°; C8-N9-C10-C11 -34° | 11.2 |